Proton affinities (computed, isolated molecules, 298.15 K, ±0.5 kcal/mol):

CP(C)N1CC1C1CC1:

ion formed: atom | proton affinity (kcal/mol)
C[PH+](C)N1CC1C1CC1: P | 232.3
CP(C)[NH+]1CC1C1CC1: N | 229.4

CP(C)N1CC1CC#N:

C[PH+](C)N1CC1CC#N: P | 227.4
CP(C)[NH+]1CC1CC#N: N | 221.2
CP(C)N1CC1CC#[NH+]: N | 193.0

CS(=O)(=O)N1CC1N:

CS(=O)(=O)N1CC1[NH3+]: N | 209.3